Bonds broken and formed (calculated, isolated molecules, 298.15 K, bond dissociation enthalpies in kJ/mol, machine-learned potential, ±2 kJ/mol):

COc1cccc(OCN(C)C)c1 + hydrogen ([H][H]) -> methane (C) + CN(C)COc1cccc(O)c1
Broken: C-O in COc1cccc(OCN(C)C)c1 266.9, H-H in hydrogen ([H][H]) 435.4
Formed: C-H in methane (C) 438.0, O-H in CN(C)COc1cccc(O)c1 361.3
ΔH = 702.3 - 799.3 = -97.0 kJ/mol